Proton affinities of CC(=O)CCC=C=O (calculated, isolated molecules, 298.15 K, from a machine-learned potential, ±0.5 kcal/mol)

| ion formed | atom | proton affinity (kcal/mol) |
| --- | --- | --- |
| CC(=[OH+])CCC=C=O | O | 194.0 |